**Bond lengths and angles (computed, isolated molecules, atoms numbered as in the SMILES, hydrogens last)**

**Nc1c(C(F)(F)F)cc(C=O)c(C(F)(F)F)c1/C=N\O**

bond: length (Å)
N1-C2: 1.365
C2:C3: 1.408
C3-C4: 1.500
C4-F5: 1.348
C4-F6: 1.327
C4-F7: 1.342
C3:C8: 1.378
C8:C9: 1.390
C9-C10: 1.488
C10=O11: 1.211
C9:C12: 1.404
C12-C13: 1.514
C13-F14: 1.331
C13-F15: 1.339
C13-F16: 1.341
C12:C17: 1.394
C17-C18: 1.487
C18=N19: 1.277
N19-O20: 1.401
C17:C2: 1.417

angle: value (degrees)
N1-C2-C3: 121.6
N1-C2-C17: 119.8
C3-C2-C17: 118.5
C2-C3-C4: 119.9
C2-C3-C8: 120.6
C4-C3-C8: 119.5
C3-C4-F5: 111.6
C3-C4-F6: 112.5
C3-C4-F7: 111.7
F5-C4-F6: 107.2
F5-C4-F7: 106.1
F6-C4-F7: 107.4
C3-C8-C9: 121.5
C8-C9-C10: 116.7

**O=C(Nc1ccncc1)[C@H]1CCC[C@H]2[C@H](Cl)C[C@H](F)OC[C@]21Cl**

bond: length (Å)
O1=C2: 1.212
C2-N3: 1.373
N3-C4: 1.398
C4:C5: 1.396
C5:C6: 1.384
C6:N7: 1.337
N7:C8: 1.334
C8:C9: 1.391
C2-C10: 1.527
C10-C11: 1.524
C11-C12: 1.536
C12-C13: 1.533
C13-C14: 1.528
C14-C15: 1.543
C15-Cl16: 1.804
C15-C17: 1.522
C17-C18: 1.516
C18-F19: 1.384
C18-O20: 1.378
O20-C21: 1.418
C21-C22: 1.527
C22-Cl23: 1.829
C9:C4: 1.393
C22-C10: 1.557
C22-C14: 1.560

angle: value (degrees)
O1-C2-N3: 124.0
O1-C2-C10: 122.5
N3-C2-C10: 113.5
C2-N3-C4: 128.2
N3-C4-C5: 117.6
N3-C4-C9: 124.4
C5-C4-C9: 118.0
C4-C5-C6: 119.0
C5-C6-N7: 124.0
C6-N7-C8: 116.1
N7-C8-C9: 125.1
C8-C9-C4: 117.8
C2-C10-C11: 110.8
C2-C10-C22: 113.6

**COC(=O)[C@H](C)CN**

bond: length (Å)
C1-O2: 1.431
O2-C3: 1.341
C3=O4: 1.207
C3-C5: 1.509
C5-C6: 1.529
C5-C7: 1.519
C7-N8: 1.460

angle: value (degrees)
C1-O2-C3: 114.7
O2-C3-O4: 123.0
O2-C3-C5: 111.5
O4-C3-C5: 125.5
C3-C5-C6: 109.2
C3-C5-C7: 110.4
C6-C5-C7: 111.4
C5-C7-N8: 110.9